Relaxed molecules: computed positions (Å); atoms in the order of the SMILES, hydrogens last

**O=C(/C=C/CO)CBr**

Double bonds: O1=C2, C3=C4

C3=C4 E: C2 and C5 on opposite sides

atom	x (Å)	y (Å)	z (Å)
O1	1.570	-0.977	-1.589
C2	0.622	-0.235	-1.432
C3	-0.061	-0.047	-0.133
C4	0.355	-0.701	0.953
C5	-0.266	-0.583	2.306
O6	-1.325	0.345	2.383
C7	0.065	0.532	-2.611
Br8	0.248	2.439	-2.288
H9	-0.912	0.620	-0.092
H10	1.208	-1.364	0.861
H11	0.518	-0.355	3.037
H12	-0.685	-1.549	2.594
H13	-0.963	1.226	2.263
H14	0.625	0.299	-3.508
H15	-0.998	0.349	-2.743

**CC(=O)C[C@H](F)c1cccs1**

Double bond: C2=O3
Aromatic bonds: C7:C8, C7:S11, C8:C9, C9:C10, C10:S11

C5 [C@H]: H17, F6, C7 anticlockwise seen from C4

atom	x (Å)	y (Å)	z (Å)
C1	-1.053	2.637	-0.938
C2	-0.953	1.603	0.149
O3	-1.915	0.978	0.539
C4	0.423	1.393	0.748
C5	0.552	0.058	1.455
F6	1.733	0.095	2.197
C7	0.591	-1.105	0.521
C8	-0.445	-1.928	0.180
C9	-0.080	-2.889	-0.804
C10	1.225	-2.770	-1.183
S11	2.018	-1.498	-0.356
H12	-0.524	3.547	-0.652
H13	-0.570	2.250	-1.835
H14	-2.095	2.854	-1.151
H15	1.191	1.495	-0.020
H16	0.587	2.196	1.473
H17	-0.273	-0.074	2.151
H18	-1.431	-1.832	0.609
H19	-0.751	-3.635	-1.199
H20	1.771	-3.377	-1.887

**NC(=O)/C=C/C=C\C=C/c1cccs1**

Double bonds: C2=O3, C4=C5, C6=C7, C8=C9
Aromatic bonds: C10:C11, C10:S14, C11:C12, C12:C13, C13:S14

C4=C5 E: C2 and C6 on opposite sides
C6=C7 Z: C5 and C8 on the same side
C8=C9 Z: C7 and C10 on the same side

atom	x (Å)	y (Å)	z (Å)
N1	-4.470	2.195	-3.279
C2	-3.837	1.770	-2.149
O3	-4.408	1.697	-1.076
C4	-2.418	1.387	-2.345
C5	-1.683	0.959	-1.306
C6	-0.299	0.567	-1.426
C7	0.490	0.127	-0.416
C8	0.094	0.022	0.969
C9	0.805	-0.531	1.977
C10	2.087	-1.206	1.979
C11	2.760	-1.571	3.124
C12	3.984	-2.239	2.877
C13	4.229	-2.387	1.541
S14	2.978	-1.715	0.588
H15	-3.963	2.376	-4.124
H16	-5.407	2.544	-3.188
H17	-1.988	1.457	-3.338
H18	-2.182	0.907	-0.347
H19	0.133	0.625	-2.417
H20	1.506	-0.140	-0.673
H21	-0.863	0.446	1.240
H22	0.362	-0.478	2.965
H23	2.374	-1.356	4.110
H24	4.648	-2.595	3.648
H25	5.072	-2.858	1.067

**FC[SiH2]OCc1ccncc1**

Aromatic bonds: C6:C7, C6:C11, C7:C8, C8:N9, N9:C10, C10:C11

atom	x (Å)	y (Å)	z (Å)
F1	-1.838	-1.952	-2.513
C2	-2.937	-1.457	-1.789
Si3	-2.510	0.262	-1.158
O4	-1.230	0.213	-0.141
C5	0.081	-0.086	-0.583
C6	1.089	0.239	0.483
C7	2.437	-0.031	0.262
C8	3.357	0.281	1.251
N9	3.029	0.834	2.424
C10	1.735	1.086	2.623
C11	0.735	0.811	1.696
H12	-3.801	-1.452	-2.456
H13	-3.140	-2.160	-0.980
H14	-3.646	0.790	-0.387
H15	-2.198	1.110	-2.326
H16	0.155	-1.145	-0.843
H17	0.315	0.489	-1.484
H18	2.771	-0.478	-0.666
H19	4.410	0.079	1.099
H20	1.481	1.532	3.575
H21	-0.298	1.032	1.914